Conformers (calculated, gas phase, atoms numbered as in the SMILES, hydrogens last, ±0.4 kJ/mol)

C#C[C@@H]1CNCC[C@@H]1NC(=O)[C@H]1CC[C@@H]2S[C@H]2CC[C@H]1CCO:

| conformer | shape | energy above the lowest (kJ/mol) |
| --- | --- | --- |
| 1 | C7-C8-N9-C10 159°; C8-N9-C10-O11 -15°; N9-C10-C12-C13 138°; C19-C20-C21-C22 -163°; C20-C21-C22-O23 50°; hydrogen bond O23-H···O11 1.96 Å | 0.00 |
| 2 | C7-C8-N9-C10 90°; C8-N9-C10-O11 4°; N9-C10-C12-C13 94°; C19-C20-C21-C22 63°; C20-C21-C22-O23 -177°; C2 on C3 axial; N9 on C8 equatorial | 4.05 |
| 3 | C7-C8-N9-C10 171°; C8-N9-C10-O11 -9°; N9-C10-C12-C13 -154°; C19-C20-C21-C22 -174°; C20-C21-C22-O23 51°; C2 on C3 axial; N9 on C8 equatorial | 5.26 |
| 4 | C7-C8-N9-C10 79°; C8-N9-C10-O11 6°; N9-C10-C12-C13 163°; C19-C20-C21-C22 -68°; C20-C21-C22-O23 -55° | 13.45 |
| 5 | C7-C8-N9-C10 156°; C8-N9-C10-O11 169°; N9-C10-C12-C13 126°; C19-C20-C21-C22 -157°; C20-C21-C22-O23 -161°; C2 on C3 axial; N9 on C8 equatorial | 18.51 |

C#C[C@@H]1CNCC[C@@H]1NC(=O)[C@H]1CC[C@H]2S[C@@H]2CC[C@@H]1CCO:

| conformer | shape | energy above the lowest (kJ/mol) |
| --- | --- | --- |
| 1 | C7-C8-N9-C10 123°; C8-N9-C10-O11 -9°; N9-C10-C12-C13 -151°; C19-C20-C21-C22 77°; C20-C21-C22-O23 66°; C2 on C3 equatorial; N9 on C8 axial; hydrogen bond N9-H···O23 2.21 Å | 0.00 |
| 2 | C7-C8-N9-C10 79°; C8-N9-C10-O11 11°; N9-C10-C12-C13 82°; C19-C20-C21-C22 69°; C20-C21-C22-O23 55°; C2 on C3 axial; N9 on C8 equatorial | 3.29 |
| 3 | C7-C8-N9-C10 158°; C8-N9-C10-O11 -8°; N9-C10-C12-C13 144°; C19-C20-C21-C22 61°; C20-C21-C22-O23 52°; C2 on C3 axial; N9 on C8 equatorial | 7.23 |
| 4 | C7-C8-N9-C10 132°; C8-N9-C10-O11 -5°; N9-C10-C12-C13 85°; C19-C20-C21-C22 75°; C20-C21-C22-O23 75°; C2 on C3 equatorial; N9 on C8 axial | 10.20 |
| 5 | C7-C8-N9-C10 83°; C8-N9-C10-O11 5°; N9-C10-C12-C13 -15°; C19-C20-C21-C22 71°; C20-C21-C22-O23 60°; C2 on C3 axial; N9 on C8 equatorial | 11.36 |

C#C[C@@H]1CNCC[C@@H]1NC(=O)c1ccnc2nn[nH]c12:

| conformer | shape | energy above the lowest (kJ/mol) |
| --- | --- | --- |
| 1 | C7-C8-N9-C10 81°; C8-N9-C10-O11 5°; N9-C10-C12-C13 -7°; C2 on C3 axial; N9 on C8 equatorial | 0.00 |
| 2 | C7-C8-N9-C10 156°; C8-N9-C10-O11 -6°; N9-C10-C12-C13 4°; C2 on C3 axial; N9 on C8 equatorial | 0.84 |
| 3 | C7-C8-N9-C10 153°; C8-N9-C10-O11 -8°; N9-C10-C12-C13 2°; C2 on C3 axial; N9 on C8 equatorial | 4.64 |
| 4 | C7-C8-N9-C10 75°; C8-N9-C10-O11 -9°; N9-C10-C12-C13 7°; C2 on C3 equatorial; N9 on C8 axial | 6.31 |
| 5 | C7-C8-N9-C10 76°; C8-N9-C10-O11 -9°; N9-C10-C12-C13 6°; C2 on C3 equatorial; N9 on C8 axial | 9.44 |

C#C[C@@H]1CNCCc2ccccc21:

| conformer | shape | energy above the lowest (kJ/mol) |
| --- | --- | --- |
| 1 | differs in other angles | 0.00 |
| 2 | differs in other angles | 3.49 |
| 3 | differs in other angles | 7.76 |
| 4 | differs in other angles | 21.77 |